Molecules relaxed and distorted: computed positions (Å); atoms in the order of the SMILES, hydrogens last

## C=Cc1cccc(SC)c1

488.7 kJ/mol higher:
atom	x (Å)	y (Å)	z (Å)
C1	2.061	0.600	2.510
C2	1.745	0.268	1.329
C3	0.354	0.336	0.788
C4	-0.726	0.719	1.717
C5	-2.052	0.372	1.386
C6	-2.103	-0.002	-0.010
C7	-1.199	-0.295	-0.790
S8	-1.479	-0.775	-2.375
C9	0.120	-1.096	-3.270
C10	0.214	-0.126	-0.331
H11	1.439	0.810	3.338
H12	3.135	0.919	2.761
H13	2.512	0.266	0.386
H14	-0.532	1.017	2.746
H15	-2.925	0.833	1.560
H16	-3.396	0.108	-0.555
H17	0.752	-0.107	-3.189
H18	-0.036	-1.375	-4.215
H19	0.628	-1.821	-2.677
H20	1.069	-0.467	-0.921

Relaxed:
atom	x (Å)	y (Å)	z (Å)
C1	2.190	0.691	2.587
C2	1.784	0.433	1.340
C3	0.393	0.322	0.881
C4	-0.699	0.650	1.687
C5	-1.990	0.514	1.195
C6	-2.216	0.057	-0.095
C7	-1.133	-0.268	-0.917
S8	-1.520	-0.826	-2.539
C9	0.101	-1.121	-3.253
C10	0.161	-0.131	-0.422
H11	1.496	0.843	3.401
H12	3.242	0.751	2.820
H13	2.536	0.275	0.575
H14	-0.544	1.021	2.690
H15	-2.833	0.770	1.822
H16	-3.225	-0.043	-0.471
H17	0.687	-0.206	-3.293
H18	-0.084	-1.468	-4.266
H19	0.639	-1.892	-2.707
H20	1.014	-0.377	-1.038

## C=CC/C=C\S[C@H](C=C)N(C)C

Relaxed:
atom	x (Å)	y (Å)	z (Å)
C1	4.582	2.069	-0.656
C2	3.507	1.360	-0.312
C3	2.873	0.310	-1.177
C4	1.477	0.700	-1.564
C5	0.359	0.100	-1.145
S6	0.331	-1.304	-0.092
C7	-1.488	-1.492	0.258
C8	-2.282	-1.372	-1.012
C9	-3.485	-0.810	-1.103
N10	-2.005	-0.713	1.349
C11	-1.534	-1.194	2.636
C12	-1.776	0.719	1.233
H13	5.079	1.906	-1.603
H14	4.992	2.825	-0.003
H15	3.024	1.548	0.641
H16	3.481	0.169	-2.073
H17	2.853	-0.642	-0.643
H18	1.373	1.559	-2.216
H19	-0.610	0.458	-1.472
H20	-1.515	-2.539	0.568
H21	-1.822	-1.821	-1.885
H22	-4.014	-0.794	-2.045
H23	-3.963	-0.372	-0.238
H24	-1.774	-2.250	2.745
H25	-2.039	-0.641	3.426
H26	-0.450	-1.063	2.759
H27	-2.337	1.225	2.017
H28	-0.715	0.976	1.339
H29	-2.126	1.082	0.270

1032.9 kJ/mol higher:
atom	x (Å)	y (Å)	z (Å)
C1	4.586	2.107	-0.644
C2	3.422	1.341	-0.339
C3	2.911	0.434	-1.234
C4	1.429	0.613	-1.520
C5	0.269	0.061	-1.138
S6	0.341	-1.268	-0.189
C7	-1.510	-1.456	0.129
C8	-2.293	-1.398	-1.078
C9	-3.581	-1.028	-1.049
N10	-2.105	-0.907	1.243
C11	-1.557	-1.382	2.655
C12	-1.715	0.712	1.157
H13	4.988	2.003	-1.696
H14	4.993	2.842	0.059
H15	2.963	1.586	0.580
H16	3.364	0.321	-2.046
H17	2.828	-0.657	-0.685
H18	1.234	1.530	-2.257
H19	-0.405	0.453	-1.501
H20	-1.442	-2.465	0.367
H21	-2.004	-1.873	-1.820
H22	-3.927	-0.695	-2.011
H23	-4.118	-0.443	-0.077
H24	-1.826	-2.094	2.703
H25	-1.912	-0.674	3.398
H26	-0.528	-1.068	2.734
H27	-2.273	1.327	2.070
H28	-0.821	1.212	1.345
H29	-2.030	1.108	0.273

## O=C(/C=C\c1ccco1)OCB(O)O

Relaxed:
atom	x (Å)	y (Å)	z (Å)
O1	1.038	-1.582	0.806
C2	0.123	-1.690	0.030
C3	-1.308	-1.829	0.416
C4	-2.058	-0.861	0.956
C5	-1.687	0.515	1.176
C6	-2.305	1.512	1.870
C7	-1.482	2.673	1.744
C8	-0.429	2.304	0.977
O9	-0.536	0.994	0.616
O10	0.270	-1.745	-1.299
C11	1.639	-1.698	-1.769
B12	2.284	-0.252	-1.723
O13	3.529	-0.139	-2.259
O14	1.664	0.850	-1.234
H15	-1.741	-2.806	0.249
H16	-3.071	-1.100	1.254
H17	-3.231	1.419	2.409
H18	-1.650	3.647	2.165
H19	0.440	2.815	0.605
H20	2.242	-2.402	-1.195
H21	1.585	-2.057	-2.794
H22	3.863	0.759	-2.198
H23	0.822	0.669	-0.805

531.7 kJ/mol higher:
atom	x (Å)	y (Å)	z (Å)
O1	1.098	-1.551	0.972
C2	0.177	-1.626	-0.020
C3	-1.348	-1.799	0.499
C4	-1.991	-0.909	0.978
C5	-1.795	0.494	1.103
C6	-2.303	1.505	1.872
C7	-1.468	2.785	1.755
C8	-0.391	2.265	0.928
O9	-0.514	1.001	0.570
O10	0.313	-1.764	-1.270
C11	1.524	-1.724	-1.666
B12	2.338	-0.196	-1.775
O13	3.541	-0.086	-2.263
O14	1.485	0.980	-1.141
H15	-1.638	-2.729	0.412
H16	-3.094	-1.045	1.227
H17	-3.213	1.448	2.337
H18	-1.475	3.698	2.296
H19	0.573	2.764	0.609
H20	2.154	-2.463	-1.227
H21	1.508	-2.204	-2.812
H22	3.809	0.723	-2.230
H23	0.754	0.535	-0.715

## C=C(/C=C\[N+](=O)[O-])c1ccc(N)cc1

34.6 kJ/mol higher:
atom	x (Å)	y (Å)	z (Å)
C1	0.419	-2.645	-1.373
C2	0.235	-1.371	-1.279
C3	0.034	-0.710	-2.577
C4	-0.667	0.384	-2.880
N5	-1.465	1.138	-1.926
O6	-2.149	0.527	-1.121
O7	-1.405	2.358	-2.028
C8	0.269	-0.582	-0.031
C9	-0.305	-1.071	1.144
C10	-0.247	-0.348	2.325
C11	0.387	0.896	2.365
N12	0.488	1.605	3.562
C13	0.965	1.390	1.195
C14	0.901	0.662	0.017
H15	0.615	-3.237	-0.362
H16	0.418	-3.266	-2.202
H17	0.537	-1.167	-3.420
H18	-0.684	0.836	-3.857
H19	-0.831	-2.015	1.125
H20	-0.710	-0.739	3.221
H21	-0.232	1.388	4.231
H22	0.587	2.600	3.446
H23	1.466	2.349	1.208
H24	1.355	1.070	-0.877

Relaxed:
atom	x (Å)	y (Å)	z (Å)
C1	0.437	-2.700	-1.281
C2	0.235	-1.371	-1.279
C3	0.034	-0.710	-2.577
C4	-0.667	0.384	-2.880
N5	-1.465	1.138	-1.926
O6	-2.149	0.527	-1.121
O7	-1.405	2.358	-2.028
C8	0.269	-0.582	-0.031
C9	-0.305	-1.071	1.144
C10	-0.247	-0.348	2.325
C11	0.387	0.896	2.365
N12	0.488	1.605	3.562
C13	0.965	1.390	1.195
C14	0.901	0.662	0.017
H15	0.615	-3.237	-0.362
H16	0.418	-3.266	-2.202
H17	0.537	-1.167	-3.420
H18	-0.684	0.836	-3.857
H19	-0.831	-2.015	1.125
H20	-0.710	-0.739	3.221
H21	-0.232	1.388	4.231
H22	0.587	2.600	3.446
H23	1.466	2.349	1.208
H24	1.355	1.070	-0.877

## N[C@H]1N[C@@H]1c1ccccc1

34.3 kJ/mol higher:
atom	x (Å)	y (Å)	z (Å)
N1	1.021	2.572	-2.000
C2	0.674	1.240	-1.666
N3	1.718	0.264	-1.496
C4	0.976	0.722	-0.289
C5	0.140	-0.200	0.406
C6	-0.421	0.164	1.649
C7	-1.268	-0.731	2.349
C8	-1.570	-1.965	1.812
C9	-1.048	-2.324	0.588
C10	-0.189	-1.475	-0.137
H11	1.083	2.704	-3.010
H12	0.337	3.196	-1.704
H13	-0.251	0.803	-2.153
H14	2.561	0.730	-1.563
H15	1.470	1.469	0.325
H16	-0.160	1.076	2.063
H17	-1.661	-0.415	3.316
H18	-2.248	-2.625	2.322
H19	-1.288	-3.276	0.141
H20	0.226	-1.763	-1.050

Relaxed:
atom	x (Å)	y (Å)	z (Å)
N1	1.019	2.554	-2.002
C2	0.628	1.216	-1.663
N3	1.697	0.240	-1.495
C4	0.977	0.735	-0.306
C5	0.114	-0.225	0.426
C6	-0.419	0.136	1.663
C7	-1.265	-0.728	2.347
C8	-1.586	-1.966	1.801
C9	-1.049	-2.336	0.573
C10	-0.202	-1.473	-0.112
H11	1.075	2.665	-3.006
H12	0.339	3.222	-1.664
H13	-0.260	0.797	-2.125
H14	2.578	0.740	-1.560
H15	1.494	1.463	0.306
H16	-0.168	1.098	2.092
H17	-1.674	-0.436	3.305
H18	-2.243	-2.640	2.332
H19	-1.285	-3.302	0.149
H20	0.236	-1.756	-1.059

## O=C(/C=C/C(F)F)OC[N+](=O)[O-]

Relaxed:
atom	x (Å)	y (Å)	z (Å)
O1	1.420	0.704	-0.078
C2	0.357	0.221	-0.345
C3	-0.261	-0.959	0.290
C4	0.393	-1.598	1.255
C5	-0.155	-2.795	1.956
F6	0.747	-3.810	1.879
F7	-1.300	-3.223	1.375
O8	-0.457	0.709	-1.328
C9	0.003	1.867	-1.937
N10	-0.285	3.079	-1.078
O11	0.019	4.140	-1.594
O12	-0.780	2.916	0.016
H13	-1.236	-1.269	-0.054
H14	1.367	-1.256	1.578
H15	-0.362	-2.613	3.010
H16	-0.547	2.016	-2.857
H17	1.078	1.873	-2.088

45.7 kJ/mol higher:
atom	x (Å)	y (Å)	z (Å)
O1	1.336	0.665	-0.099
C2	0.357	0.221	-0.345
C3	-0.261	-0.959	0.290
C4	0.393	-1.598	1.255
C5	-0.155	-2.795	1.956
F6	0.747	-3.810	1.879
F7	-1.300	-3.223	1.375
O8	-0.457	0.709	-1.328
C9	0.003	1.867	-1.937
N10	-0.285	3.079	-1.078
O11	0.019	4.140	-1.594
O12	-0.780	2.916	0.016
H13	-1.236	-1.269	-0.054
H14	1.367	-1.256	1.578
H15	-0.362	-2.613	3.010
H16	-0.547	2.016	-2.857
H17	1.078	1.873	-2.088